**Calculated reaction enthalpies from bond strengths (isolated molecules, 298.15 K, bond dissociation enthalpies in kJ/mol, ±3 kJ/mol)**

CC(=O)Oc1cccc2ccc(CN)cc12 + F -> CC(=O)F + NCc1ccc2cccc(O)c2c1
Broken: C-O in CC(=O)Oc1cccc2ccc(CN)cc12 291.5, F-H in F 570.3
Formed: C-F in CC(=O)F 509.2, O-H in NCc1ccc2cccc(O)c2c1 340.0
ΔH = 861.8 - 849.2 = 12.6 kJ/mol